Calculated forces (±0.009 eV/Å), one bond to hydrogen stretched or pressed. Atoms in the order of the SMILES, hydrogens last

molecule	bond	relaxed length (Å)	length (Å)	force on H, away from its neighbour (eV/Å)	energy above the relaxed shape (eV)
C#C[C@H]1C[C@H]1/C=C\c1ccc(OC)cc1	C1–H16	1.060	1.167	-3.139	0.181